Length of the C=O bond by substituent (computed, gas phase)

| substituent | molecule | length of the C=O bond (Å) |
| --- | --- | --- |
| chloro | O=C(CCc1ccccc1)OCCl | 1.199 |
| acetoxy | CC(=O)OCOC(=O)CCc1ccccc1 | 1.200 |
| trifluoromethyl | O=C(CCc1ccccc1)OCC(F)(F)F | 1.201 |
| carbamoyl | NC(=O)COC(=O)CCc1ccccc1 | 1.202 |
| vinyl | C=CCOC(=O)CCc1ccccc1 | 1.205 |